Distorted molecules, calculated positions (Å) and forces (eV/Å, ±0.009). Atoms in the order of the SMILES, hydrogens last

# C[S@](=O)[C@H]1CC[C@@H]1CCO

Energy above the relaxed shape: 2.15 eV

atom  x (Å)  y (Å)  z (Å)  Fx (eV/Å)  Fy (eV/Å)  Fz (eV/Å)
C1    1.51   1.08   1.77   0.03       -0.01      0.04
S2    1.11   -0.67  1.71   0.09       0.28       -0.55
O3    2.15   -1.28  0.83   0.03       -0.03      0.14
C4    -0.43  -0.60  0.78   -0.94      -2.39      0.40
C5    -1.65  0.04   1.47   0.05       0.23       0.32
C6    -2.09  0.56   0.08   -2.19      -1.43      0.10
C7    -0.83  0.04   -0.48  6.03       9.02       0.98
C8    -0.46  -0.25  -1.84  -0.80      -2.08      -1.70
C9    0.91   -0.88  -2.04  0.05       0.04       0.19
O10   1.95   -0.01  -1.64  -0.01      -0.07      -0.04
H11   2.41   1.16   2.37   0.01       -0.02      0.02
H12   1.71   1.43   0.75   -0.04      0.00       -0.02
H13   0.70   1.64   2.23   0.01       -0.01      -0.02
H14   -0.62  -1.65  0.53   0.06       -0.67      0.93
H15   -2.33  -0.62  2.00   0.02       0.01       -0.02
H16   -1.37  0.86   2.13   -0.02      -0.02      -0.02
H17   -2.79  -0.13  -0.39  -1.08      0.05       0.47
H18   -2.48  1.57   0.02   0.47       0.00       -0.38
H19   -0.06  1.22   -0.34  -1.65      -2.58      -0.18
H20   -0.62  0.54   -2.57  -0.11      0.13       0.46
H21   -1.22  -1.02  -2.03  0.07       -0.53      -1.17
H22   0.98   -1.81  -1.47  0.00       -0.02      -0.01
H23   1.05   -1.12  -3.10  -0.06      0.06       0.04
H24   2.29   -0.38  -0.81  -0.01      0.04       0.00

# NC(=O)c1cc(Oc2ccccc2)n[nH]1

Energy above the relaxed shape: 0.69 eV

atom  x (Å)  y (Å)  z (Å)  Fx (eV/Å)  Fy (eV/Å)  Fz (eV/Å)
N1    -2.30  -3.55  -2.60  0.02       -0.02      0.00
C2    -1.12  -3.52  -1.93  -0.03      0.01       0.00
O3    -0.33  -4.44  -1.91  0.01       -0.01      -0.01
C4    -0.84  -2.27  -1.18  0.03       -0.01      0.01
C5    -1.51  -1.08  -0.97  -0.02      -0.01      -0.02
C6    -0.64  -0.35  -0.14  -0.05      0.04       -0.03
O7    -0.92  0.87   0.35   0.03       -0.24      -0.36
C8    0.12   1.62   0.87   -1.49      0.31       2.21
C9    -0.17  2.13   2.20   9.55       2.50       -5.78
C10   0.92   2.99   2.67   -2.23      -1.13      0.25
C11   2.07   3.27   1.94   -0.35      -0.27      -0.13
C12   2.24   2.72   0.67   0.02       0.01       -0.01
C13   1.26   1.90   0.13   -0.07      0.14       0.37
N14   0.47   -1.02  0.14   0.01       0.00       0.00
N15   0.32   -2.18  -0.51  -0.02      -0.01      -0.02
H16   -2.89  -2.75  -2.65  -0.01      0.01       0.00
H17   -2.50  -4.36  -3.15  0.00       0.00       0.00
H18   -2.48  -0.77  -1.33  0.01       0.00       0.01
H19   -0.96  1.93   2.68   -5.48      -1.42      3.35
H20   0.79   3.41   3.65   0.18       0.14       0.07
H21   2.84   3.91   2.36   -0.06      -0.01      0.04
H22   3.13   2.94   0.10   0.00       0.00       0.00
H23   1.38   1.47   -0.85  -0.06      -0.02      0.03
H24   1.03   -2.90  -0.47  0.01       -0.01      0.00